Calculated reaction thermochemistry (isolated molecules, 298.15 K, ±0.9 kcal/mol):

{"reaction": "Oc1cc(Oc2ccccc2)c(Cl)cn1 + Cl -> Oc1cc(Oc2ccccc2)ccn1 + ClCl", "type": "reverse of the chlorination of the aromatic ring", "reaction_enthalpy_kcal_per_mol": 26.2}
{"reaction": "Oc1cc(Oc2ccc(Cl)cc2)ccn1 + Cl -> Oc1cc(Oc2ccccc2)ccn1 + ClCl", "type": "reverse of the chlorination of the aromatic ring", "reaction_enthalpy_kcal_per_mol": 28.6}
{"reaction": "O=[N+]([O-])c1ccccc1Oc1ccnc(O)c1 + O -> Oc1cc(Oc2ccccc2)ccn1 + O[N+](=O)[O-]", "type": "reverse of the nitration of the aromatic ring with nitric acid", "reaction_enthalpy_kcal_per_mol": 24.6}
{"reaction": "O=[N+]([O-])c1cccc(Oc2ccnc(O)c2)c1 + O -> Oc1cc(Oc2ccccc2)ccn1 + O[N+](=O)[O-]", "type": "reverse of the nitration of the aromatic ring with nitric acid", "reaction_enthalpy_kcal_per_mol": 29.0}